**Computed geometry (isolated molecules, Å, at the energy minimum)**

25
C11H12O2
C -0.78 3.45 0.39
H 0.28 1.92 3.77
H 2.39 -4.47 -1.36
H -0.67 -4.55 -1.77
H -0.88 -0.29 0.09
C -0.89 4.19 1.56
C 0.34 -4.90 -1.64
C 0.09 1.59 1.67
C 0.13 -2.11 -1.65
O 1.40 -2.73 -1.47
C -0.30 2.15 0.46
O -0.19 1.48 -0.74
C 1.39 -4.09 -1.49
C -0.03 2.35 2.83
H -0.61 4.23 3.69
H 0.51 0.59 1.70
H 0.95 -0.18 -2.38
C -0.52 3.65 2.78
H -1.27 5.21 1.51
C -0.26 0.12 -0.70
H -0.29 -2.44 -2.60
C 0.33 -0.64 -1.62
H -1.07 3.85 -0.57
H 0.51 -5.96 -1.62
H -0.55 -2.42 -0.85

Structure: C=COC/C=C/Oc1ccccc1

15
C4H9BrS
C 0.69 0.47 0.44
H -1.34 -0.16 -3.23
H 1.59 -0.12 2.32
C 0.84 0.58 1.95
Br -2.92 -0.50 -1.33
H 1.64 0.71 -0.05
H -0.98 0.93 -1.88
H -0.04 1.20 0.10
H -0.70 -1.18 0.49
H 0.98 -1.67 0.37
H 1.15 1.59 2.24
H -0.10 0.36 2.45
S 0.12 -1.21 -1.74
C 0.25 -0.93 0.04
C -1.19 -0.09 -2.16

Structure: CCCSCBr

26
C8H12F3NO2
C -0.85 0.86 1.79
H 3.27 -3.16 -0.54
C -1.61 1.53 0.66
N -0.21 0.36 -0.95
C 0.61 -0.23 0.10
C -0.72 1.66 -0.57
H 0.31 0.38 -1.81
O 1.43 -1.67 -1.64
H 0.09 2.38 -0.35
H -1.98 2.51 0.96
H 0.37 -0.90 2.13
H 1.44 0.43 0.39
C 1.27 -1.47 -0.46
F -2.56 1.56 -2.06
H -1.51 0.70 2.64
F -0.70 2.31 -2.83
F -1.86 3.50 -1.46
O 1.69 -2.29 0.50
C -0.24 -0.47 1.34
H -0.05 1.52 2.13
C 2.39 -3.45 0.02
C -1.47 2.25 -1.74
H 1.74 -4.04 -0.62
H -2.47 0.91 0.38
H -1.03 -1.18 1.09
H 2.67 -4.01 0.90

Structure: COC(=O)[C@@H]1CCC[C@H](C(F)(F)F)N1

21
C9H10N2
C -1.05 0.99 2.06
C -0.24 -1.12 -1.48
C -0.51 -2.52 -1.63
C -0.74 -3.69 -1.81
H -1.29 -0.08 2.13
H -0.94 -4.73 -1.94
C 0.25 1.19 1.30
H -0.20 -0.69 -3.59
H -0.97 1.39 3.07
H -1.88 1.48 1.56
N 0.28 1.53 -1.11
N -0.13 -0.65 -0.23
H 2.35 0.65 1.50
C 0.16 1.04 -2.34
H 0.27 1.74 -3.15
C 1.41 0.50 2.02
H 0.46 2.25 1.21
C -0.11 -0.30 -2.59
H 1.52 0.90 3.03
H 1.23 -0.57 2.09
C 0.13 0.66 -0.10

Structure: C#Cc1ccnc(C(C)C)n1

21
C9H8ClNO2
C -0.58 1.58 2.80
O 1.63 -1.36 0.77
C -0.50 1.46 0.02
C -1.14 2.52 0.65
H 1.35 -2.86 -1.06
H 0.56 -0.25 2.74
C -1.19 2.58 2.04
H -0.33 -0.57 -1.57
Cl 2.53 -1.70 -2.72
H -1.69 3.40 2.53
C 0.81 -0.70 0.17
O -0.97 -2.14 -3.08
H -0.45 1.45 -1.06
C 0.10 0.46 0.78
H -1.60 3.30 0.06
N 0.46 -1.01 -1.13
H -0.61 1.62 3.88
C 1.03 -2.11 -1.78
C 0.07 0.53 2.17
C 0.09 -2.66 -2.83
H 0.46 -3.54 -3.37

Structure: O=C[C@@H](Cl)NC(=O)c1ccccc1

21
C8H7NO5
H -0.41 1.17 2.17
O 2.51 0.28 -0.90
H -1.63 -2.50 -1.75
C -1.43 1.04 -0.24
O 3.23 1.00 1.15
H -0.55 -2.16 0.44
H -1.38 2.03 0.19
H -2.58 -0.57 -2.99
C -0.97 -1.32 -0.09
O 1.85 1.16 1.34
H -0.58 -0.56 2.53
C 1.26 -0.06 1.65
H -2.45 1.69 -2.01
C -0.22 0.17 1.80
O 4.64 0.34 -0.41
O 1.86 -1.08 1.71
C -2.11 -0.42 -2.02
C -1.57 -1.51 -1.33
N 3.47 0.47 -0.23
C -2.04 0.85 -1.47
C -0.90 -0.04 0.46

Structure: O=C(Cc1ccccc1)OO[N+](=O)[O-]